Conformers (computed, gas phase, atoms numbered as in the SMILES, hydrogens last, machine-learned potential, ±0.1 kcal/mol)

**CS(=O)(=O)[C@](N)(C#N)CC(F)(F)F**

{"conformer": "1", "shape": "C1-S2-C5-N6 63°; S2-C5-N6-H17 -173°; S2-C5-C9-C10 -168°; C5-C9-C10-F11 -49°", "energy_above_the_lowest_kcal_per_mol": 0.00}
{"conformer": "2", "shape": "C1-S2-C5-N6 168°; S2-C5-N6-H17 -53°; S2-C5-C9-C10 -170°; C5-C9-C10-F11 -48°", "energy_above_the_lowest_kcal_per_mol": 1.02}
{"conformer": "3", "shape": "C1-S2-C5-N6 68°; S2-C5-N6-H17 52°; S2-C5-C9-C10 -173°; C5-C9-C10-F11 -47°", "energy_above_the_lowest_kcal_per_mol": 1.49}
{"conformer": "4", "shape": "C1-S2-C5-N6 162°; S2-C5-N6-H17 62°; S2-C5-C9-C10 65°; C5-C9-C10-F11 44°", "energy_above_the_lowest_kcal_per_mol": 2.12}
{"conformer": "5", "shape": "C1-S2-C5-N6 -61°; S2-C5-N6-H17 -62°; S2-C5-C9-C10 171°; C5-C9-C10-F11 -68°", "energy_above_the_lowest_kcal_per_mol": 2.20}

**CS(=O)(=O)[C@](N)(C#N)CC(F)F**

{"conformer": "1", "shape": "C1-S2-C5-N6 62°; S2-C5-N6-H16 61°; S2-C5-C9-C10 168°; C5-C9-C10-F11 58°", "energy_above_the_lowest_kcal_per_mol": 0.00}
{"conformer": "2", "shape": "C1-S2-C5-N6 71°; S2-C5-N6-H16 -77°; S2-C5-C9-C10 -175°; C5-C9-C10-F11 -67°", "energy_above_the_lowest_kcal_per_mol": 1.02}
{"conformer": "3", "shape": "C1-S2-C5-N6 72°; S2-C5-N6-H16 -64°; S2-C5-C9-C10 -59°; C5-C9-C10-F11 -177°", "energy_above_the_lowest_kcal_per_mol": 1.24}
{"conformer": "4", "shape": "C1-S2-C5-N6 168°; S2-C5-N6-H16 -50°; S2-C5-C9-C10 -63°; C5-C9-C10-F11 -178°", "energy_above_the_lowest_kcal_per_mol": 1.45}
{"conformer": "5", "shape": "C1-S2-C5-N6 64°; S2-C5-N6-H16 65°; S2-C5-C9-C10 -163°; C5-C9-C10-F11 -173°", "energy_above_the_lowest_kcal_per_mol": 2.00}

**CS(=O)(=O)[C@](N)(C#N)CC1CC1**

{"conformer": "1", "shape": "C1-S2-C5-N6 63°; S2-C5-N6-H16 66°; S2-C5-C9-C10 -176°; C5-C9-C10-C11 -154°", "energy_above_the_lowest_kcal_per_mol": 0.00}
{"conformer": "2", "shape": "C1-S2-C5-N6 156°; S2-C5-N6-H16 67°; S2-C5-C9-C10 56°; C5-C9-C10-C11 147°", "energy_above_the_lowest_kcal_per_mol": 0.10}
{"conformer": "3", "shape": "C1-S2-C5-N6 169°; S2-C5-N6-H16 -53°; S2-C5-C9-C10 -179°; C5-C9-C10-C11 92°", "energy_above_the_lowest_kcal_per_mol": 0.46}
{"conformer": "4", "shape": "C1-S2-C5-N6 76°; S2-C5-N6-H16 56°; S2-C5-C9-C10 -66°; C5-C9-C10-C11 -84°", "energy_above_the_lowest_kcal_per_mol": 0.86}
{"conformer": "5", "shape": "C1-S2-C5-N6 77°; S2-C5-N6-H16 47°; S2-C5-C9-C10 -69°; C5-C9-C10-C11 162°", "energy_above_the_lowest_kcal_per_mol": 1.41}

**CS(=O)(=O)[C@](N)(C#N)CO**

{"conformer": "1", "shape": "C1-S2-C5-N6 161°; S2-C5-N6-H14 77°; S2-C5-C9-O10 -71°; C5-C9-O10-H18 65°; hydrogen bond O10-H···O3 1.99 Å", "energy_above_the_lowest_kcal_per_mol": 0.00}
{"conformer": "2", "shape": "C1-S2-C5-N6 54°; S2-C5-N6-H14 89°; S2-C5-C9-O10 -78°; C5-C9-O10-H18 67°; hydrogen bond N6-H···O10 2.25 Å; hydrogen bond O10-H···O3 2.10 Å", "energy_above_the_lowest_kcal_per_mol": 0.95}
{"conformer": "3", "shape": "C1-S2-C5-N6 78°; S2-C5-N6-H14 44°; S2-C5-C9-O10 73°; C5-C9-O10-H18 -64°; hydrogen bond O10-H···O3 2.03 Å", "energy_above_the_lowest_kcal_per_mol": 2.38}
{"conformer": "4", "shape": "C1-S2-C5-N6 168°; S2-C5-N6-H14 -59°; S2-C5-C9-O10 62°; C5-C9-O10-H18 172°", "energy_above_the_lowest_kcal_per_mol": 2.49}
{"conformer": "5", "shape": "C1-S2-C5-N6 172°; S2-C5-N6-H14 -65°; S2-C5-C9-O10 179°; C5-C9-O10-H18 49°", "energy_above_the_lowest_kcal_per_mol": 2.56}

**CS(=O)(=O)[C@](N)(C#N)COc1ccccc1**

{"conformer": "1", "shape": "C1-S2-C5-N6 169°; S2-C5-N6-H20 -60°; S2-C5-C9-O10 64°; C5-C9-O10-C11 178°; C9-O10-C11-C12 5°", "energy_above_the_lowest_kcal_per_mol": 0.00}
{"conformer": "2", "shape": "C1-S2-C5-N6 168°; S2-C5-N6-H20 59°; S2-C5-C9-O10 59°; C5-C9-O10-C11 153°; C9-O10-C11-C12 110°", "energy_above_the_lowest_kcal_per_mol": 1.76}
{"conformer": "3", "shape": "C1-S2-C5-N6 64°; S2-C5-N6-H20 -179°; S2-C5-C9-O10 -161°; C5-C9-O10-C11 95°; C9-O10-C11-C12 180°", "energy_above_the_lowest_kcal_per_mol": 2.74}
{"conformer": "4", "shape": "C1-S2-C5-N6 -57°; S2-C5-N6-H20 -68°; S2-C5-C9-O10 -177°; C5-C9-O10-C11 -179°; C9-O10-C11-C12 1°", "energy_above_the_lowest_kcal_per_mol": 2.80}
{"conformer": "5", "shape": "C1-S2-C5-N6 -60°; S2-C5-N6-H20 -48°; S2-C5-C9-O10 -74°; C5-C9-O10-C11 -177°; C9-O10-C11-C12 176°", "energy_above_the_lowest_kcal_per_mol": 2.82}

**CS(=O)(=O)[C@](N)(C#N)Cc1ccc(N)cc1**

{"conformer": "1", "shape": "C1-S2-C5-N6 162°; S2-C5-N6-H20 65°; S2-C5-C9-C10 59°; C5-C9-C10-C11 -104°; C12-C13-N14-H26 -26°", "energy_above_the_lowest_kcal_per_mol": 0.00}
{"conformer": "2", "shape": "C1-S2-C5-N6 64°; S2-C5-N6-H20 179°; S2-C5-C9-C10 -172°; C5-C9-C10-C11 -83°; C12-C13-N14-H26 -156°", "energy_above_the_lowest_kcal_per_mol": 0.97}
{"conformer": "3", "shape": "C1-S2-C5-N6 170°; S2-C5-N6-H20 60°; S2-C5-C9-C10 175°; C5-C9-C10-C11 86°; C12-C13-N14-H26 -157°", "energy_above_the_lowest_kcal_per_mol": 2.53}
{"conformer": "4", "shape": "C1-S2-C5-N6 160°; S2-C5-N6-H20 -60°; S2-C5-C9-C10 63°; C5-C9-C10-C11 -103°; C12-C13-N14-H26 -157°", "energy_above_the_lowest_kcal_per_mol": 2.55}
{"conformer": "5", "shape": "C1-S2-C5-N6 79°; S2-C5-N6-H20 -64°; S2-C5-C9-C10 -71°; C5-C9-C10-C11 -87°; C12-C13-N14-H26 -27°", "energy_above_the_lowest_kcal_per_mol": 3.04}